## Computed bond dissociation enthalpies (isolated molecules, 298.15 K, some bonds left out, from a machine-learned potential, ±0.02 eV)

### COC(O)(CSC)C(C)C

bond: radicals formed, bond dissociation enthalpy (eV)
C-S: COC(O)(C[S])C(C)C + [CH3] (methyl radical), 3.088
C-S: [CH2]C(O)(OC)C(C)C + C[S], 3.179
C-C: CO[C](O)C(C)C + [CH2]SC, 3.424
C-O: [CH3] (methyl radical) + CSCC([O])(O)C(C)C, 3.480
C-C: CO[C](O)CSC + C[CH]C (isopropyl radical), 3.566
C-C: C[CH]C(O)(CSC)OC + [CH3] (methyl radical), 3.690
C-O: C[O] (methoxy radical) + CSC[C](O)C(C)C, 3.712
C-H: COC(O)([CH]SC)C(C)C + [H] (hydrogen atom), 3.996
C-H: COC(O)(CSC)[C](C)C + [H] (hydrogen atom), 4.034
C-H: [CH2]SCC(O)(OC)C(C)C + [H] (hydrogen atom), 4.065
C-H: [CH2]OC(O)(CSC)C(C)C + [H] (hydrogen atom), 4.160
C-O: CO[C](CSC)C(C)C + [OH] (hydroxyl radical), 4.238
C-H: [CH2]C(C)C(O)(CSC)OC + [H] (hydrogen atom), 4.266
O-H: COC([O])(CSC)C(C)C + [H] (hydrogen atom), 4.471

### COC(O)(CSC)S(C)(=O)=O

C-S: CO[C](O)CSC + C[S](=O)=O, 2.799
C-S: COC(O)(CSC)[S](=O)=O + [CH3] (methyl radical), 2.958
C-S: [CH2]C(O)(OC)S(C)(=O)=O + C[S], 3.185
C-S: COC(O)(C[S])S(C)(=O)=O + [CH3] (methyl radical), 3.206
C-C: CO[C](O)S(C)(=O)=O + [CH2]SC, 3.445
C-O: C[O] (methoxy radical) + CSC[C](O)S(C)(=O)=O, 3.598
C-H: COC(O)([CH]SC)S(C)(=O)=O + [H] (hydrogen atom), 3.945
C-H: [CH2]SCC(O)(OC)S(C)(=O)=O + [H] (hydrogen atom), 4.085
C-O: CO[C](CSC)S(C)(=O)=O + [OH] (hydroxyl radical), 4.201
C-H: [CH2]OC(O)(CSC)S(C)(=O)=O + [H] (hydrogen atom), 4.248
C-H: [CH2]S(=O)(=O)C(O)(CSC)OC + [H] (hydrogen atom), 4.510

### COC(O)(C[N+](=O)[O-])N(C)C

C-N: [CH2]C(O)(OC)N(C)C + O=[N+][O-], 2.723
C-N: C[N]C(O)(C[N+](=O)[O-])OC + [CH3] (methyl radical), 3.531
C-N: CO[C](O)C[N+](=O)[O-] + C[N]C, 3.532
C-O: [CH3] (methyl radical) + CN(C)C([O])(O)C[N+](=O)[O-], 3.675
C-O: C[O] (methoxy radical) + CN(C)[C](O)C[N+](=O)[O-], 3.747
C-C: CO[C](O)N(C)C + [CH2][N+](=O)[O-], 3.787
C-H: [CH2]N(C)C(O)(C[N+](=O)[O-])OC + [H] (hydrogen atom), 4.005
C-O: CO[C](C[N+](=O)[O-])N(C)C + [OH] (hydroxyl radical), 4.240
C-H: [CH2]OC(O)(C[N+](=O)[O-])N(C)C + [H] (hydrogen atom), 4.254
C-H: COC(O)([CH][N+](=O)[O-])N(C)C + [H] (hydrogen atom), 4.381
O-H: COC([O])(C[N+](=O)[O-])N(C)C + [H] (hydrogen atom), 4.568

### COC(O)(C[N+](=O)[O-])c1ccc(C(F)(F)F)cc1

C-N: [CH2]C(O)(OC)c1ccc(C(F)(F)F)cc1 + O=[N+][O-], 2.731
C-O: C[O] (methoxy radical) + O=[N+]([O-])C[C](O)c1ccc(C(F)(F)F)cc1, 3.423
C-C: CO[C](O)c1ccc(C(F)(F)F)cc1 + [CH2][N+](=O)[O-], 3.459
C-O: [CH3] (methyl radical) + [O]C(O)(C[N+](=O)[O-])c1ccc(C(F)(F)F)cc1, 3.861
C-O: CO[C](C[N+](=O)[O-])c1ccc(C(F)(F)F)cc1 + [OH] (hydroxyl radical), 3.950
C-H: [CH2]OC(O)(C[N+](=O)[O-])c1ccc(C(F)(F)F)cc1 + [H] (hydrogen atom), 4.260
C-C: CO[C](O)C[N+](=O)[O-] + FC(F)(F)c1cc[c]cc1, 4.365
C-H: COC(O)([CH][N+](=O)[O-])c1ccc(C(F)(F)F)cc1 + [H] (hydrogen atom), 4.418
C-C: COC(O)(C[N+](=O)[O-])c1cc[c]cc1 + F[C](F)F, 4.781
O-H: COC([O])(C[N+](=O)[O-])c1ccc(C(F)(F)F)cc1 + [H] (hydrogen atom), 4.871
C-H: COC(O)(C[N+](=O)[O-])c1[c]cc(C(F)(F)F)cc1 + [H] (hydrogen atom), 4.936
C-H: COC(O)(C[N+](=O)[O-])c1c[c]c(C(F)(F)F)cc1 + [H] (hydrogen atom), 4.957
C-F: COC(O)(C[N+](=O)[O-])c1ccc([C](F)F)cc1 + [F] (fluorine atom), 5.285

### COC(O)(C[SiH3])c1ccco1

C-O: C[O] (methoxy radical) + O[C](C[SiH3])c1ccco1, 3.228
C-C: CO[C](O)c1ccco1 + [CH2][SiH3], 3.310
C-O: [CH3] (methyl radical) + [O]C(O)(C[SiH3])c1ccco1, 3.688
C-O: CO[C](C[SiH3])c1ccco1 + [OH] (hydroxyl radical), 3.786
C-Si: [CH2]C(O)(OC)c1ccco1 + [SiH3], 3.837
Si-H: COC(O)(C[SiH2])c1ccco1 + [H] (hydrogen atom), 4.013
C-H: [CH2]OC(O)(C[SiH3])c1ccco1 + [H] (hydrogen atom), 4.254
C-H: COC(O)([CH][SiH3])c1ccco1 + [H] (hydrogen atom), 4.328
C-C: CO[C](O)C[SiH3] + [c]1ccco1, 4.673
O-H: COC([O])(C[SiH3])c1ccco1 + [H] (hydrogen atom), 4.703
C-H: COC(O)(C[SiH3])c1c[c]co1 + [H] (hydrogen atom), 5.195
C-H: COC(O)(C[SiH3])c1cc[c]o1 + [H] (hydrogen atom), 5.198
C-H: COC(O)(C[SiH3])c1[c]cco1 + [H] (hydrogen atom), 5.242

### COC(O)(Cc1ccc(F)cc1)C(C)(C)C

C-C: CO[C](O)C(C)(C)C + [CH2]c1ccc(F)cc1, 3.172
C-O: [CH3] (methyl radical) + CC(C)(C)C([O])(O)Cc1ccc(F)cc1, 3.480
C-C: CO[C](O)Cc1ccc(F)cc1 + C[C](C)C (tert-butyl radical), 3.571
C-C: COC(O)(Cc1ccc(F)cc1)[C](C)C + [CH3] (methyl radical), 3.589
C-O: C[O] (methoxy radical) + CC(C)(C)[C](O)Cc1ccc(F)cc1, 3.750
C-H: COC(O)([CH]c1ccc(F)cc1)C(C)(C)C + [H] (hydrogen atom), 3.824
C-H: [CH2]OC(O)(Cc1ccc(F)cc1)C(C)(C)C + [H] (hydrogen atom), 4.129
C-O: CO[C](Cc1ccc(F)cc1)C(C)(C)C + [OH] (hydroxyl radical), 4.253
C-H: [CH2]C(C)(C)C(O)(Cc1ccc(F)cc1)OC + [H] (hydrogen atom), 4.404
O-H: COC([O])(Cc1ccc(F)cc1)C(C)(C)C + [H] (hydrogen atom), 4.460
C-C: [CH2]C(O)(OC)C(C)(C)C + Fc1cc[c]cc1, 4.462
C-H: COC(O)(Cc1[c]cc(F)cc1)C(C)(C)C + [H] (hydrogen atom), 4.926
C-H: COC(O)(Cc1c[c]c(F)cc1)C(C)(C)C + [H] (hydrogen atom), 4.986
C-F: COC(O)(Cc1cc[c]cc1)C(C)(C)C + [F] (fluorine atom), 5.487